Dissociation curves of C=C(C)[C@@H](C)N and N#Cc1ccccc1, C···C, calculated (gas phase, molecules kept rigid in the shapes that they have in contact, zero with the same shapes far apart, machine-learned potential, ±0.4 kJ/mol)

distance (Å)	energy (kJ/mol)
3.29	-9.3
3.49	-15.9
3.69	-17.4
3.89	-16.5
4.09	-14.7
4.39	-11.6
4.69	-8.8
5.19	-5.5
5.69	-3.5
6.69	-1.6
7.69	-0.8
9.69	-0.3